Bond strengths (computed, gas phase, 298.15 K, machine-learned potential, ±2 kJ/mol)

COCC(C#N)Cc1ccccc1:

| bond | radicals formed | bond dissociation enthalpy (kJ/mol) |
| --- | --- | --- |
| C-O | methyl radical, [CH3] + N#CC(C[O])Cc1ccccc1 | 354 |
| C-O | methoxy radical, C[O] + [CH2]C(C#N)Cc1ccccc1 | 368 |
| C-C | [CH2]OC + N#C[CH]Cc1ccccc1 | 336 |
| C-C | COC[CH]Cc1ccccc1 + [C]#N | 505 |
| C-C | COC[CH]C#N + benzyl radical, [CH2]c1ccccc1 | 302 |
| C-C | [CH2]C(C#N)COC + phenyl radical, [c]1ccccc1 | 440 |
| C-H | [CH2]OCC(C#N)Cc1ccccc1 + hydrogen atom, [H] | 406 |
| C-H | CO[CH]C(C#N)Cc1ccccc1 + hydrogen atom, [H] | 405 |
| C-H | COC[C](C#N)Cc1ccccc1 + hydrogen atom, [H] | 384 |
| C-H | COCC(C#N)[CH]c1ccccc1 + hydrogen atom, [H] | 380 |
| C-H | COCC(C#N)Cc1[c]cccc1 + hydrogen atom, [H] | 473 |
| C-H | COCC(C#N)Cc1c[c]ccc1 + hydrogen atom, [H] | 471 |
| C-H | COCC(C#N)Cc1cc[c]cc1 + hydrogen atom, [H] | 472 |

CC(CC=O)C1CC1:

| bond | radicals formed | bond dissociation enthalpy (kJ/mol) |
| --- | --- | --- |
| C-C | methyl radical, [CH3] + O=CC[CH]C1CC1 | 364 |
| C-C | C[CH]C1CC1 + [CH2]C=O | 335 |
| C-C | [CH2]C(C)C1CC1 + formyl radical, [CH]=O | 352 |
| C-C | C[CH]CC=O + [CH]1CC1 | 408 |
| C-H | [CH2]C(CC=O)C1CC1 + hydrogen atom, [H] | 427 |
| C-H | C[C](CC=O)C1CC1 + hydrogen atom, [H] | 401 |
| C-H | CC([CH]C=O)C1CC1 + hydrogen atom, [H] | 379 |
| C-H | CC(C[C]=O)C1CC1 + hydrogen atom, [H] | 372 |
| C-H | CC(CC=O)[C]1CC1 + hydrogen atom, [H] | 445 |
| C-H | CC(CC=O)C1[CH]C1 + hydrogen atom, [H] | 456 |

COCC=CCC(C)=O:

| bond | radicals formed | bond dissociation enthalpy (kJ/mol) |
| --- | --- | --- |
| C-O | methyl radical, [CH3] + CC(=O)CC=CC[O] | 352 |
| C-O | methoxy radical, C[O] + [CH2]C=CCC(C)=O | 296 |
| C-C | [CH2]OC + [CH]=CCC(C)=O | 408 |
| C-C | [CH]=CCOC + [CH2]C(C)=O | 399 |
| C-C | [CH2]C=CCOC + acetyl radical, C[C]=O | 288 |
| C-C | COCC=CC[C]=O + methyl radical, [CH3] | 354 |
| C-H | [CH2]OCC=CCC(C)=O + hydrogen atom, [H] | 402 |
| C-H | CO[CH]C=CCC(C)=O + hydrogen atom, [H] | 339 |
| C-H | COC[C]=CCC(C)=O + hydrogen atom, [H] | 458 |
| C-H | COCC=[C]CC(C)=O + hydrogen atom, [H] | 457 |
| C-H | COCC=C[CH]C(C)=O + hydrogen atom, [H] | 337 |
| C-H | [CH2]C(=O)CC=CCOC + hydrogen atom, [H] | 403 |